## Computed acidities (isolated molecules, 298.15 K, ±1.9 kJ/mol)

### CC(=O)n1ccnn1

ion formed,atom,deprotonation enthalpy (kJ/mol)
[CH2-]C(=O)n1ccnn1,C,1466.5

### CN(C)C1C=C1N

ion formed,atom,deprotonation enthalpy (kJ/mol)
CN(C)C1C=C1[NH-],N,1519.6

### C#CCNC(=O)CC=C

ion formed,atom,deprotonation enthalpy (kJ/mol)
C#CC[N-]C(=O)CC=C,N,1473.4
C#CCNC(=O)[CH-]C=C,C,1499.9
[C-]#CCNC(=O)CC=C,C,1546.9